# Geometry, computed (isolated molecules, Å, at the energy minimum)

41
C12H19N5O4S
H 0.94 -2.34 -2.88
N 1.73 0.81 0.20
H 5.36 1.20 2.38
H 3.80 1.90 -3.44
H -3.89 1.96 -1.58
H 4.52 -0.35 2.67
H -2.12 0.18 -1.48
H 1.08 -3.72 -1.78
H 3.89 1.15 3.40
N 3.09 3.14 -1.98
H 2.01 -1.66 -0.73
O 3.65 0.99 1.34
H -0.48 -2.91 -1.99
C -3.52 1.63 -0.62
O 0.29 -0.57 -1.07
H -3.46 2.47 0.07
C 0.38 0.32 0.00
H -2.72 -2.06 -0.23
C -2.53 -1.48 0.66
C 4.40 0.72 2.53
S -0.71 1.72 -0.33
C 0.60 -2.75 -1.93
H -4.61 -0.26 -0.65
H -2.61 0.48 1.53
C -2.82 -0.03 0.58
O -5.12 0.69 1.12
N 2.91 0.92 -1.88
H -1.85 -1.54 2.66
C 2.37 1.51 -0.83
O 1.92 -0.13 2.28
C -2.22 0.80 -0.59
C 2.40 0.50 1.37
H -5.98 0.87 0.73
H -1.86 -3.16 1.76
C -4.20 0.44 0.08
C -2.05 -2.09 1.75
H 0.58 -2.21 0.16
C 0.93 -1.82 -0.80
H 0.10 -0.17 0.94
N 2.47 2.86 -0.87
N 3.33 1.97 -2.55
SMILES: C=C[C@@H]1[C@@H](O)C[C@H]1S[C@@H](OCC)N(C(=O)OC)c1nn[nH]n1

41
C12H19N5O4S
N 1.10 -1.45 -3.32
C -0.86 0.98 2.46
N 1.52 -0.99 -0.98
N 2.04 0.25 -4.09
C 1.63 -0.68 -2.33
C -1.20 -2.13 -0.80
C -1.71 -2.53 0.57
H -1.98 -2.24 -1.55
O -2.96 2.06 2.86
H -1.74 5.02 1.42
C 0.38 -0.47 -0.23
C -0.88 1.55 1.02
C 4.18 -3.31 -0.70
H -3.37 2.86 2.53
H -2.07 -3.56 0.54
H -3.25 4.66 -0.43
O 3.29 -2.32 -1.24
H -1.78 1.25 0.50
H -0.93 -2.49 1.32
H -1.27 2.70 3.87
C 2.33 -1.93 -0.39
H 2.37 0.91 -4.77
H -2.53 -1.89 0.87
O 2.20 -2.35 0.73
C -2.67 3.84 -0.03
H -1.40 0.06 2.64
H 4.68 -2.92 0.18
C -1.01 2.96 1.63
H -0.01 3.34 1.87
H 4.89 -3.51 -1.49
N 2.23 0.40 -2.79
H -0.36 -2.76 -1.11
N 1.38 -0.84 -4.44
H -2.78 2.87 -0.50
O -0.83 -0.75 -0.86
H 0.45 -0.93 0.76
H 0.16 0.92 2.84
C -1.83 4.03 0.99
S 0.54 1.32 -0.06
H 3.63 -4.20 -0.44
C -1.56 2.27 2.91
SMILES: C=C[C@@H]1[C@@H](S[C@@H](OCC)N(C(=O)OC)c2nn[nH]n2)C[C@@H]1O

27
C9H14O4
C 0.69 -1.35 0.08
H 2.94 2.31 0.93
H -0.38 1.74 -0.05
H -1.55 -2.37 1.33
C 0.99 0.05 -0.44
C -2.74 -0.11 2.16
C -0.39 0.77 -0.54
H -0.69 0.30 2.07
H -2.38 -0.10 -0.46
C 1.42 0.07 -1.91
H 1.16 -0.86 -2.41
H 2.98 1.93 -0.80
H 1.53 2.65 -0.08
C 2.35 1.95 0.09
O 1.89 0.66 0.46
O -1.39 -2.65 0.42
H 0.83 -1.36 1.16
O -0.63 0.91 -1.94
H -3.65 -0.37 1.63
H 2.48 0.28 -2.05
C -1.42 -0.19 0.03
O 0.70 1.15 -2.49
H -2.81 0.04 3.22
H 1.34 -2.12 -0.35
H -0.90 -1.79 -1.31
C -0.78 -1.57 -0.25
C -1.58 0.03 1.51
SMILES: C=C[C@@H]1[C@H](O)C[C@@]2(OC)COO[C@@H]12